# Conformers, computed (gas phase, atoms numbered as in the SMILES, hydrogens last, machine-learned potential, ±0.1 kcal/mol)

## N=C(CC(=O)O)OCS

conformer: shape, relative energy (kcal/mol)
1: N1-C2-C3-C4 35°; C2-C3-C4-O5 112°; C3-C4-O6-H13 179°; N1-C2-O7-C8 2°; C2-O7-C8-S9 78°, 0.00
2: N1-C2-C3-C4 -1°; C2-C3-C4-O5 1°; C3-C4-O6-H13 180°; N1-C2-O7-C8 1°; C2-O7-C8-S9 -177°; hydrogen bond N1-H···O5 2.06 Å, 0.68
3: N1-C2-C3-C4 11°; C2-C3-C4-O5 170°; C3-C4-O6-H13 4°; N1-C2-O7-C8 -1°; C2-O7-C8-S9 75°; hydrogen bond O6-H···N1 1.74 Å, 1.55
4: N1-C2-C3-C4 -107°; C2-C3-C4-O5 10°; C3-C4-O6-H13 -179°; N1-C2-O7-C8 6°; C2-O7-C8-S9 178°, 1.91
5: N1-C2-C3-C4 -8°; C2-C3-C4-O5 -173°; C3-C4-O6-H13 -3°; N1-C2-O7-C8 0°; C2-O7-C8-S9 -177°; hydrogen bond O6-H···N1 1.74 Å, 2.80

## N=C(CC(=O)O)OCc1ccncc1

1: N1-C2-C3-C4 1°; C2-C3-C4-O5 -2°; C3-C4-O6-H18 180°; N1-C2-O7-C8 2°; C2-O7-C8-C9 85°; hydrogen bond N1-H···O5 2.05 Å, 0.00
2: N1-C2-C3-C4 0°; C2-C3-C4-O5 5°; C3-C4-O6-H18 -179°; N1-C2-O7-C8 1°; C2-O7-C8-C9 -175°; hydrogen bond N1-H···O5 2.06 Å, 0.06
3: N1-C2-C3-C4 0°; C2-C3-C4-O5 1°; C3-C4-O6-H18 -180°; N1-C2-O7-C8 0°; C2-O7-C8-C9 180°; hydrogen bond N1-H···O5 2.06 Å, 0.39
4: N1-C2-C3-C4 -111°; C2-C3-C4-O5 9°; C3-C4-O6-H18 -179°; N1-C2-O7-C8 6°; C2-O7-C8-C9 165°, 0.99
5: N1-C2-C3-C4 2°; C2-C3-C4-O5 177°; C3-C4-O6-H18 2°; N1-C2-O7-C8 -3°; C2-O7-C8-C9 73°; hydrogen bond O6-H···N1 1.73 Å, 1.29